**Bonds broken and formed (calculated, gas phase, 298.15 K, bond dissociation enthalpies in kcal/mol, ±0.5 kcal/mol)**

COP(=O)(C=CCS)OC + O (water) → COP(=O)(O)OC + C=CCS; broken P-C in COP(=O)(C=CCS)OC 102.7, O-H in O (water) 118.6; formed P-O in COP(=O)(O)OC 123.7, C-H in C=CCS 111.4; ΔH 221.3 - 235.1 = -13.8 kcal/mol